## Bond strengths of Nc1cccc(S(=O)(=O)NCCl)c1, computed (gas phase, 298.15 K, ±0.6 kcal/mol)

bond,radicals formed,bond dissociation enthalpy (kcal/mol)
C-N,[NH2] (amino radical) + O=S(=O)(NCCl)c1c[c]ccc1,105.4
C-S,Nc1c[c]ccc1 + O=[S](=O)NCCl,86.3
N-S,Nc1cccc([S](=O)=O)c1 + [NH]CCl,73.8
C-N,[NH]S(=O)(=O)c1cccc(N)c1 + [CH2]Cl,88.6
C-Cl,[CH2]NS(=O)(=O)c1cccc(N)c1 + [Cl] (chlorine atom),80.4
N-H,[NH]c1cccc(S(=O)(=O)NCCl)c1 + [H] (hydrogen atom),92.7
C-H,Nc1[c]ccc(S(=O)(=O)NCCl)c1 + [H] (hydrogen atom),113.6
C-H,Nc1c[c]cc(S(=O)(=O)NCCl)c1 + [H] (hydrogen atom),113.0
C-H,Nc1cc[c]c(S(=O)(=O)NCCl)c1 + [H] (hydrogen atom),115.3
N-H,Nc1cccc(S(=O)(=O)[N]CCl)c1 + [H] (hydrogen atom),105.0
C-H,Nc1cccc(S(=O)(=O)N[CH]Cl)c1 + [H] (hydrogen atom),95.8
C-H,Nc1[c]c(S(=O)(=O)NCCl)ccc1 + [H] (hydrogen atom),114.9